Conformers (calculated, gas phase, atoms numbered as in the SMILES, hydrogens last, machine-learned potential, ±0.1 kcal/mol)

C#C[C@@H]1CC[C@@H](Oc2ccccc2)C1=O

conformer	shape	energy above the lowest (kcal/mol)
1	C5-C6-O7-C8 -151°; C6-O7-C8-C9 -22°	0.00
2	C5-C6-O7-C8 -155°; C6-O7-C8-C9 162°	0.02
3	C5-C6-O7-C8 -161°; C6-O7-C8-C9 164°	0.15
4	C5-C6-O7-C8 -79°; C6-O7-C8-C9 179°	0.68
5	C5-C6-O7-C8 -78°; C6-O7-C8-C9 178°	0.89

CN(C)/C=N/C(=O)C[N+](=O)[O-]

conformer	shape	energy above the lowest (kcal/mol)
1	C1-N2-C4-N5 1°; C4-N5-C6-O7 7°; N5-C6-C8-N9 10°; C6-C8-N9-O10 83°	0.00
2	C1-N2-C4-N5 -177°; C4-N5-C6-O7 11°; N5-C6-C8-N9 18°; C6-C8-N9-O10 78°	0.04
3	C1-N2-C4-N5 179°; C4-N5-C6-O7 -1°; N5-C6-C8-N9 -180°; C6-C8-N9-O10 89°	0.37